## Bond dissociation enthalpies, computed (gas phase, 298.15 K, ±0.5 kcal/mol)

### Nc1cscc1-c1ccccc1

| bond | radicals formed | bond dissociation enthalpy (kcal/mol) |
| --- | --- | --- |
| C-C | Nc1[c]csc1 + phenyl radical, [c]1ccccc1 | 121.4 |
| C-H | Nc1[c]scc1-c1ccccc1 + hydrogen atom, [H] | 118.3 |
| C-H | Nc1cs[c]c1-c1ccccc1 + hydrogen atom, [H] | 117.8 |
| C-H | Nc1cscc1-c1cc[c]cc1 + hydrogen atom, [H] | 112.9 |
| C-H | Nc1cscc1-c1[c]cccc1 + hydrogen atom, [H] | 112.6 |
| C-H | Nc1cscc1-c1c[c]ccc1 + hydrogen atom, [H] | 112.5 |
| C-N | amino radical, [NH2] + [c]1cscc1-c1ccccc1 | 104.4 |
| N-H | [NH]c1cscc1-c1ccccc1 + hydrogen atom, [H] | 88.5 |

### Nc1cscc1C1CC1

| bond | radicals formed | bond dissociation enthalpy (kcal/mol) |
| --- | --- | --- |
| C-H | Nc1[c]scc1C1CC1 + hydrogen atom, [H] | 118.2 |
| C-H | Nc1cs[c]c1C1CC1 + hydrogen atom, [H] | 117.7 |
| C-C | Nc1[c]csc1 + [CH]1CC1 | 116.2 |
| C-H | Nc1cscc1C1[CH]C1 + hydrogen atom, [H] | 109.0 |
| C-N | amino radical, [NH2] + [c]1cscc1C1CC1 | 104.6 |
| C-H | Nc1cscc1[C]1CC1 + hydrogen atom, [H] | 97.8 |
| N-H | [NH]c1cscc1C1CC1 + hydrogen atom, [H] | 87.9 |